# Bond lengths and angles (calculated, isolated molecules, atoms numbered as in the SMILES, hydrogens last)

## O=N[C@H](CC(=O)O)Cc1ccco1

bond: length (Å)
O1=N2: 1.206
N2-C3: 1.494
C3-C4: 1.512
C4-C5: 1.502
C5=O6: 1.204
C5-O7: 1.345
C3-C8: 1.538
C8-C9: 1.485
C9:C10: 1.357
C10:C11: 1.433
C11:C12: 1.354
C12:O13: 1.361
O13:C9: 1.367

angle: value (degrees)
O1-N2-C3: 114.7
N2-C3-C4: 113.4
N2-C3-C8: 105.7
C4-C3-C8: 114.8
C3-C4-C5: 111.8
C4-C5-O6: 125.8
C4-C5-O7: 111.5
O6-C5-O7: 122.7
C3-C8-C9: 112.9
C8-C9-C10: 133.8
C8-C9-O13: 116.2
C10-C9-O13: 109.9
C9-C10-C11: 106.5
C10-C11-C12: 106.0

## COc1ccc(C#CCO)cc1

bond: length (Å)
C1-O2: 1.415
O2-C3: 1.357
C3:C4: 1.397
C4:C5: 1.381
C5:C6: 1.402
C6-C7: 1.429
C7#C8: 1.210
C8-C9: 1.463
C9-O10: 1.419
C6:C11: 1.394
C11:C12: 1.392
C12:C3: 1.392

angle: value (degrees)
C1-O2-C3: 117.0
O2-C3-C4: 115.7
O2-C3-C12: 124.4
C4-C3-C12: 119.9
C3-C4-C5: 120.2
C4-C5-C6: 120.7
C5-C6-C7: 120.8
C5-C6-C11: 118.6
C7-C6-C11: 120.6
C6-C7-C8: 179.3
C7-C8-C9: 178.0
C8-C9-O10: 112.9
C6-C11-C12: 121.1
C11-C12-C3: 119.5

## C#Cc1ccc([C@H]2CO2)[nH]1

bond: length (Å)
C1#C2: 1.208
C2-C3: 1.415
C3:C4: 1.381
C4:C5: 1.416
C5:C6: 1.378
C6-C7: 1.471
C7-C8: 1.467
C8-O9: 1.432
C6:N10: 1.362
N10:C3: 1.375
O9-C7: 1.433

angle: value (degrees)
C1-C2-C3: 179.5
C2-C3-C4: 130.8
C2-C3-N10: 121.7
C4-C3-N10: 107.4
C3-C4-C5: 107.4
C4-C5-C6: 107.3
C5-C6-C7: 131.7
C5-C6-N10: 108.1
C7-C6-N10: 120.2
C6-C7-C8: 121.5
C6-C7-O9: 114.8
C8-C7-O9: 59.2
C7-C8-O9: 59.2
C8-O9-C7: 61.6

## COC=C=CNC(C)=O

bond: length (Å)
C1-O2: 1.417
O2-C3: 1.359
C3=C4: 1.313
C4=C5: 1.311
C5-N6: 1.399
N6-C7: 1.372
C7-C8: 1.507
C7=O9: 1.214

angle: value (degrees)
C1-O2-C3: 114.3
O2-C3-C4: 126.4
C3-C4-C5: 176.8
C4-C5-N6: 123.7
C5-N6-C7: 122.1
N6-C7-C8: 115.1
N6-C7-O9: 122.3
C8-C7-O9: 122.6

## CS[C@H]1CCC[C@H]1OC(=O)[C@@H]1CCCc2ccccc21

bond: length (Å)
C1-S2: 1.804
S2-C3: 1.807
C3-C4: 1.527
C4-C5: 1.534
C5-C6: 1.549
C6-C7: 1.532
C7-O8: 1.439
O8-C9: 1.340
C9=O10: 1.206
C9-C11: 1.513
C11-C12: 1.535
C12-C13: 1.520
C13-C14: 1.521
C14-C15: 1.509
C15:C16: 1.399
C16:C17: 1.385
C17:C18: 1.393
C18:C19: 1.385
C19:C20: 1.399
C7-C3: 1.526
C20-C11: 1.515
C20:C15: 1.397

angle: value (degrees)
C1-S2-C3: 103.3
S2-C3-C4: 117.8
S2-C3-C7: 116.7
C4-C3-C7: 103.1
C3-C4-C5: 102.7
C4-C5-C6: 105.6
C5-C6-C7: 106.1
C6-C7-O8: 110.9
C6-C7-C3: 104.1
O8-C7-C3: 106.1
C7-O8-C9: 116.5
O8-C9-O10: 124.0
O8-C9-C11: 111.1
O10-C9-C11: 124.8

## CS[C@H]1CCC[C@@H]1OC(=O)[C@@H]1CCCc2ccccc21

bond: length (Å)
C1-S2: 1.802
S2-C3: 1.811
C3-C4: 1.528
C4-C5: 1.534
C5-C6: 1.545
C6-C7: 1.529
C7-O8: 1.449
O8-C9: 1.342
C9=O10: 1.207
C9-C11: 1.513
C11-C12: 1.529
C12-C13: 1.521
C13-C14: 1.521
C14-C15: 1.509
C15:C16: 1.398
C16:C17: 1.386
C17:C18: 1.392
C18:C19: 1.386
C19:C20: 1.398
C7-C3: 1.529
C20-C11: 1.521
C20:C15: 1.397

angle: value (degrees)
C1-S2-C3: 99.1
S2-C3-C4: 110.0
S2-C3-C7: 110.8
C4-C3-C7: 102.7
C3-C4-C5: 104.1
C4-C5-C6: 105.2
C5-C6-C7: 106.4
C6-C7-O8: 106.9
C6-C7-C3: 105.5
O8-C7-C3: 108.4
C7-O8-C9: 115.9
O8-C9-O10: 123.9
O8-C9-C11: 111.3
O10-C9-C11: 124.8